**Geometry and vibrations, computed (gas phase, Å, at the energy minimum)**

**CC(=O)C[C@H](Br)c1ccco1, C8H9BrO2**

Harmonic vibrations (cm^-1): 26, 52, 62, 87, 107, 155, 211, 269, 294, 318, 445, 498, 580, 593, 608, 698, 749, 755, 826, 843, 884, 885, 900, 945, 978, 1031, 1045, 1090, 1110, 1172, 1186, 1196, 1224, 1267, 1287, 1301, 1388, 1409, 1425, 1460, 1472, 1485, 1542, 1638, 1782, 3026, 3040, 3110, 3112, 3147, 3166, 3260, 3271, 3294
Zero-point energy: 96.8 kcal/mol
Entropy at 298.15 K (vibrations below 60 cm^-1 counted as 60): 452.8 J/(mol K)
Rotational constants (GHz): 1.216, 0.523, 0.430

20
CC(=O)C[C@H](Br)c1ccco1
C 1.713 -3.140 -0.143
C 1.055 -2.082 0.696
O 0.845 -2.221 1.879
C 0.682 -0.791 -0.015
C -0.561 -0.158 0.574
Br -2.104 -1.312 0.119
C -0.814 1.215 0.111
C -1.209 2.343 0.757
C -1.296 3.366 -0.239
C -0.950 2.777 -1.409
O -0.649 1.466 -1.218
H 2.078 -3.946 0.484
H 2.528 -2.709 -0.724
H 0.979 -3.525 -0.853
H 0.565 -0.948 -1.086
H 1.524 -0.103 0.121
H -0.527 -0.188 1.658
H -1.417 2.427 1.809
H -1.578 4.394 -0.102
H -0.866 3.135 -2.418

**CC(=O)CC[C@H](Br)C(F)F, C6H9BrF2O**

Harmonic vibrations (cm^-1): 27, 47, 81, 94, 114, 168, 189, 211, 275, 317, 354, 436, 466, 540, 603, 644, 730, 780, 805, 928, 943, 986, 1029, 1079, 1097, 1130, 1176, 1193, 1210, 1238, 1290, 1336, 1388, 1389, 1409, 1415, 1427, 1457, 1474, 1479, 1487, 1772, 3039, 3045, 3061, 3082, 3115, 3115, 3118, 3145, 3165
Zero-point energy: 91.6 kcal/mol
Entropy at 298.15 K (vibrations below 60 cm^-1 counted as 60): 452.9 J/(mol K)
Rotational constants (GHz): 1.120, 0.634, 0.461

19
CC(=O)CC[C@H](Br)C(F)F
C -1.322 -2.618 0.884
C -0.377 -1.651 0.222
O 0.822 -1.827 0.215
C -1.009 -0.439 -0.430
C -0.013 0.612 -0.886
C 0.799 1.225 0.239
Br -0.338 2.081 1.574
C 1.776 2.274 -0.249
F 2.696 1.666 -1.045
F 1.153 3.208 -1.007
H -2.158 -2.853 0.226
H -1.737 -2.149 1.778
H -0.793 -3.523 1.163
H -1.743 -0.017 0.259
H -1.581 -0.801 -1.288
H 0.703 0.160 -1.574
H -0.537 1.404 -1.420
H 1.358 0.468 0.779
H 2.299 2.780 0.560

**CC(=O)CC[C@H](Br)[N+](=O)[O-], C5H8BrNO3**

Harmonic vibrations (cm^-1): 28, 42, 52, 102, 129, 169, 189, 226, 285, 310, 418, 457, 472, 603, 662, 698, 778, 781, 863, 893, 956, 985, 995, 1086, 1117, 1194, 1216, 1230, 1284, 1327, 1374, 1387, 1396, 1409, 1467, 1473, 1475, 1486, 1619, 1776, 3040, 3045, 3076, 3084, 3115, 3136, 3168, 3194
Zero-point energy: 84.7 kcal/mol
Entropy at 298.15 K (vibrations below 60 cm^-1 counted as 60): 448.6 J/(mol K)
Rotational constants (GHz): 1.650, 0.535, 0.462

18
CC(=O)CC[C@H](Br)[N+](=O)[O-]
C 2.365 -1.126 0.237
C 1.078 -0.825 -0.476
O 0.438 -1.678 -1.052
C 0.609 0.617 -0.436
C -0.830 0.801 -0.902
C -1.819 0.067 -0.018
Br -3.633 0.431 -0.532
N -1.601 0.503 1.407
O -1.066 -0.324 2.133
O -1.882 1.645 1.715
H 2.693 -2.135 0.006
H 3.135 -0.404 -0.035
H 2.197 -1.034 1.311
H 0.764 1.016 0.569
H 1.275 1.190 -1.086
H -0.953 0.403 -1.907
H -1.090 1.858 -0.912
H -1.679 -1.005 -0.022

**CC(=O)CC[C@H](S)Br, C5H9BrOS**

Harmonic vibrations (cm^-1): 29, 46, 103, 116, 187, 196, 254, 271, 305, 343, 454, 463, 536, 613, 746, 766, 832, 925, 944, 979, 1001, 1074, 1120, 1173, 1208, 1232, 1270, 1316, 1387, 1388, 1411, 1453, 1468, 1474, 1486, 1772, 2694, 3036, 3044, 3051, 3084, 3103, 3114, 3148, 3166
Zero-point energy: 82.6 kcal/mol
Entropy at 298.15 K (vibrations below 60 cm^-1 counted as 60): 427.9 J/(mol K)
Rotational constants (GHz): 1.524, 0.718, 0.551

17
CC(=O)CC[C@H](S)Br
C 2.431 1.208 0.252
C 1.399 0.137 0.019
O 1.587 -1.017 0.339
C 0.111 0.583 -0.641
C -0.964 -0.490 -0.686
C -1.435 -0.980 0.673
S -2.645 -2.295 0.568
Br -2.094 0.532 1.750
H 3.346 0.766 0.632
H 2.629 1.751 -0.672
H 2.043 1.929 0.973
H -0.247 1.482 -0.137
H 0.364 0.890 -1.659
H -0.584 -1.367 -1.211
H -1.825 -0.118 -1.243
H -0.609 -1.384 1.250
H -3.510 -1.627 -0.206